## Calculated conformers of NN[C@@H]1CC[C@H]2[C@@H](C1)[C@H](B(O)O)CC[C@@H]2C(F)(F)F (isolated molecules, atoms numbered as in the SMILES, hydrogens last, from a machine-learned potential, ±0.004 eV)

conformer: shape | energy above the lowest (eV)
1: H20-N1-N2-C3 -87°; N1-N2-C3-C4 -166°; C7-C9-B10-O11 172°; C9-B10-O11-H33 -1°; C9-B10-O12-H34 -179° | 0.000
2: H20-N1-N2-C3 93°; N1-N2-C3-C4 69°; C7-C9-B10-O11 -18°; C9-B10-O11-H33 -178°; C9-B10-O12-H34 -2° | 0.078
3: H20-N1-N2-C3 157°; N1-N2-C3-C4 -74°; C7-C9-B10-O11 162°; C9-B10-O11-H33 177°; C9-B10-O12-H34 -177° | 0.239
4: H20-N1-N2-C3 -85°; N1-N2-C3-C4 -55°; C7-C9-B10-O11 113°; C9-B10-O11-H33 -179°; C9-B10-O12-H34 179° | 0.259